Conformers (computed, isolated molecules, atoms numbered as in the SMILES, hydrogens last, machine-learned potential, ±0.1 kcal/mol):

NCc1cc(-c2ccc(C(F)(F)F)cc2)no1:

conformer: shape, ΔE (kcal/mol)
1: H18-N1-C2-C3 57°; N1-C2-C3-C4 -114°; C4-C5-C6-C7 -15°; C8-C9-C10-F11 159°, 0.00
2: H18-N1-C2-C3 -59°; N1-C2-C3-C4 -114°; C4-C5-C6-C7 15°; C8-C9-C10-F11 166°, 0.01
3: H18-N1-C2-C3 -168°; N1-C2-C3-C4 16°; C4-C5-C6-C7 -175°; C8-C9-C10-F11 -106°, 0.16
4: H18-N1-C2-C3 -74°; N1-C2-C3-C4 -16°; C4-C5-C6-C7 16°; C8-C9-C10-F11 -63°, 0.22

NCc1cc(-c2ccc(N)cc2)no1:

1: H15-N1-C2-C3 57°; N1-C2-C3-C4 -113°; C4-C5-C6-C7 -179°; C8-C9-N10-H22 157°, 0.00
2: H15-N1-C2-C3 57°; N1-C2-C3-C4 -116°; C4-C5-C6-C7 17°; C8-C9-N10-H22 26°, 0.05
3: H15-N1-C2-C3 -171°; N1-C2-C3-C4 16°; C4-C5-C6-C7 177°; C8-C9-N10-H22 -157°, 0.48
4: H15-N1-C2-C3 -69°; N1-C2-C3-C4 -16°; C4-C5-C6-C7 171°; C8-C9-N10-H22 -156°, 0.51
5: H15-N1-C2-C3 -65°; N1-C2-C3-C4 107°; C4-C5-C6-C7 3°; C8-C9-N10-H22 157°, 2.06

NCc1cc(B(O)O)no1:

1: H11-N1-C2-C3 -58°; N1-C2-C3-C4 113°; C4-C5-B6-O7 179°; C5-B6-O7-H16 0°; C5-B6-O8-H17 -180°, 0.00
2: H11-N1-C2-C3 -178°; N1-C2-C3-C4 -117°; C4-C5-B6-O7 -1°; C5-B6-O7-H16 180°; C5-B6-O8-H17 0°, 1.14
3: H11-N1-C2-C3 -57°; N1-C2-C3-C4 113°; C4-C5-B6-O7 -180°; C5-B6-O7-H16 0°; C5-B6-O8-H17 0°, 3.14